**Reaction enthalpies from bond strengths, computed (isolated molecules, 298.15 K, bond dissociation enthalpies in kJ/mol, ±1.8 kJ/mol)**

CC(Br)CCN + hydrogen sulfide (S) -> NCCS + bromoethane (CCBr): ΔH 26.7 kJ/mol
  broken: C-C in CC(Br)CCN 376.4, S-H in hydrogen sulfide (S) 380.5
  formed: C-S in NCCS 317.5, C-H in bromoethane (CCBr) 412.7

[O-][N+]#CCF + methane (C) -> CCC#[N+][O-] + hydrogen fluoride (F): ΔH -61.8 kJ/mol
  broken: C-F in [O-][N+]#CCF 392.1, C-H in methane (C) 438.0
  formed: C-C in CCC#[N+][O-] 321.6, F-H in hydrogen fluoride (F) 570.3

O=CC1CN1CO + hydrogen bromide (Br) -> OCBr + O=CC1CN1: ΔH 11.9 kJ/mol
  broken: C-N in O=CC1CN1CO 338.7, Br-H in hydrogen bromide (Br) 364.7
  formed: C-Br in OCBr 287.5, N-H in O=CC1CN1 404.0

C=S + chlorine (ClCl) -> S=CCl + hydrogen chloride (Cl): ΔH -136.8 kJ/mol
  broken: C-H in C=S 384.8, Cl-Cl in chlorine (ClCl) 242.0
  formed: C-Cl in S=CCl 332.5, H-Cl in hydrogen chloride (Cl) 431.1